## Computed enthalpies of isomers (gas phase, 298.15 K)

### C6H5N3O2 (±0.2 kcal/mol)

| isomer | ΔH relative to the lowest isomer listed (kcal/mol) |
| --- | --- |
| O=C/C(=N/O)c1cccnn1 | 0.0 |
| O=C/C(=N\O)c1cccnn1 | 3.6 |

### C7H10F3NO4 (±0.7 kcal/mol)

| isomer | ΔH relative to the lowest isomer listed (kcal/mol) |
| --- | --- |
| C[C@@H](COC(F)(F)F)OC(=O)CC(N)=O | 0.0 |
| CC(=O)N[C@@H](COC(F)(F)F)OC(C)=O | 2.4 |
| CC(=O)NCC(=O)C[C@@H](O)OC(F)(F)F | 8.5 |
| COC(=O)CNC(=O)[C@@H](CO)C(F)(F)F | 9.1 |
| COC(=O)CC(=O)N(C)COC(F)(F)F | 16.0 |
| CN(C)CC(=O)OC(=O)COC(F)(F)F | 30.8 |
| COC(=O)C/N=C(\COC(F)(F)F)OC | 37.8 |

### C7H9FS (±0.19 kcal/mol)

| isomer | ΔH relative to the lowest isomer listed (kcal/mol) |
| --- | --- |
| C=CC(C=C)S/C=C/F | 0.0 |
| C=CC(C=C)S/C=C\F | 0.0 |

### C11H18N2O3 (±0.3 kcal/mol)

| isomer | ΔH relative to the lowest isomer listed (kcal/mol) |
| --- | --- |
| CC(=O)[C@@H]1CCC[C@H]2NCC[C@@H]([N+](=O)[O-])[C@@H]21 | 0.0 |
| CC(=O)[C@@H]1CCC[C@@H]2NCC[C@H]([N+](=O)[O-])[C@H]21 | 1.6 |
| CC(=O)[C@@H]1CCC[C@H]2NCC[C@@H]([N+](=O)[O-])[C@H]21 | 2.7 |
| CC(=O)[C@@H]1CCC[C@@H]2NCC[C@@H]([N+](=O)[O-])[C@H]21 | 5.7 |

### C5H9NS (±0.17 kcal/mol)

| isomer | ΔH relative to the lowest isomer listed (kcal/mol) |
| --- | --- |
| CS/C=C\C=C\N | 0.0 |
| CS/C=C\C=C/N | 0.3 |
| CS/C=C/C=C/N | 0.4 |
| CS/C=C/C=C\N | 0.7 |

### C6H12S2 (±0.18 kcal/mol)

| isomer | ΔH relative to the lowest isomer listed (kcal/mol) |
| --- | --- |
| CS[C@@H]1CC[C@@H](S)C1 | 0.0 |
| CS[C@@H]1CC[C@H](S)C1 | 0.1 |